Electron affinities of radicals (calculated, isolated molecules, 298.15 K, ±1.8 kJ/mol):

| radical | anion | electron affinity (kJ/mol) |
| --- | --- | --- |
| [C]#CC(C)N=[N+]=[N-] | [C-]#CC(C)N=[N+]=[N-] | 327.2 |